Geometry, calculated (isolated molecules, Å, at the energy minimum)

23
C12H9ClS
C 1.204 -0.054 -1.433
C 1.632 -0.428 1.047
H -0.037 2.078 -2.506
H -3.235 -1.154 -0.571
C -0.245 0.215 -1.459
C 1.963 -0.367 -0.368
C -2.982 0.720 -1.577
H 0.120 -0.015 4.206
H 1.710 0.009 -2.389
C -2.095 1.633 -2.131
C 0.741 -0.223 3.352
H -2.470 2.532 -2.599
C 1.974 -0.810 3.327
S 0.195 0.186 1.782
H 3.451 -1.333 1.765
C -0.733 1.371 -2.075
C -1.163 -0.696 -0.932
H -0.803 -1.610 -0.478
C -2.528 -0.449 -0.983
Cl -4.683 1.041 -1.637
H 3.008 -0.580 -0.563
C 2.485 -0.917 2.010
H 2.493 -1.147 4.211

Structure: Clc1ccc(/C=C\c2cccs2)cc1

28
C7H17N3O
H -2.393 -2.245 1.699
O 2.177 -0.697 0.201
H -0.427 3.622 -0.562
H -0.788 0.171 -0.330
N 0.262 1.809 -1.332
N -0.091 -0.371 0.155
C -2.020 -1.428 1.084
H -2.478 -1.509 0.097
H -0.557 -2.921 -0.646
H -0.211 -2.221 2.998
H -0.210 -0.456 2.852
N 1.319 0.896 -1.166
C -0.091 -2.823 0.334
C 0.221 2.232 -2.723
H 1.139 2.757 -3.019
H -0.410 -3.660 0.954
H 0.989 -2.864 0.215
C 0.111 -1.384 2.378
C 1.187 -0.115 -0.209
C 0.415 2.944 -0.432
H 0.426 2.586 0.595
H 1.196 -1.388 2.315
H -2.330 -0.487 1.540
H 1.344 3.496 -0.628
C -0.502 -1.505 0.986
H 2.250 1.299 -1.140
H 0.098 1.357 -3.354
H -0.624 2.904 -2.863

Structure: CN(C)NC(=O)NC(C)(C)C